**Bond strengths of O=CCNS(=O)(=O)c1cccc(CO)c1 (computed, isolated molecules, 298.15 K, ±0.6 kcal/mol)**

| bond | radicals formed | bond dissociation enthalpy (kcal/mol) |
| --- | --- | --- |
| C-C | formyl radical, [CH]=O + [CH2]NS(=O)(=O)c1cccc(CO)c1 | 79.2 |
| C-N | [CH2]C=O + [NH]S(=O)(=O)c1cccc(CO)c1 | 82.5 |
| N-S | [NH]CC=O + O=[S](=O)c1cccc(CO)c1 | 74.5 |
| C-S | O=CCN[S](=O)=O + OCc1c[c]ccc1 | 85.7 |
| C-C | O=CCNS(=O)(=O)c1c[c]ccc1 + [CH2]O | 99.8 |
| C-O | [CH2]c1cccc(S(=O)(=O)NCC=O)c1 + hydroxyl radical, [OH] | 81.8 |
| C-H | O=[C]CNS(=O)(=O)c1cccc(CO)c1 + hydrogen atom, [H] | 90.2 |
| C-H | O=C[CH]NS(=O)(=O)c1cccc(CO)c1 + hydrogen atom, [H] | 81.1 |
| N-H | O=CC[N]S(=O)(=O)c1cccc(CO)c1 + hydrogen atom, [H] | 104.4 |
| C-H | O=CCNS(=O)(=O)c1[c]ccc(CO)c1 + hydrogen atom, [H] | 114.5 |
| C-H | O=CCNS(=O)(=O)c1c[c]cc(CO)c1 + hydrogen atom, [H] | 112.4 |
| C-H | O=CCNS(=O)(=O)c1cc[c]c(CO)c1 + hydrogen atom, [H] | 113.1 |
| C-H | O=CCNS(=O)(=O)c1cccc([CH]O)c1 + hydrogen atom, [H] | 83.5 |
| O-H | [O]Cc1cccc(S(=O)(=O)NCC=O)c1 + hydrogen atom, [H] | 105.1 |
| C-H | O=CCNS(=O)(=O)c1[c]c(CO)ccc1 + hydrogen atom, [H] | 113.0 |